Calculated conformers (gas phase, atoms numbered as in the SMILES, hydrogens last, ±0.004 eV):

CC(=O)N[C@@H]1C[C@H]2CS[C@H]3OCCCC[C@@]23C1

| conformer | shape | relative energy (eV) |
| --- | --- | --- |
| 1 | C1-C2-N4-C5 180°; C2-N4-C5-C6 57° | 0.000 |
| 2 | C1-C2-N4-C5 178°; C2-N4-C5-C6 -76° | 0.008 |
| 3 | C1-C2-N4-C5 -179°; C2-N4-C5-C6 -79° | 0.016 |
| 4 | C1-C2-N4-C5 -178°; C2-N4-C5-C6 -154° | 0.029 |
| 5 | C1-C2-N4-C5 -176°; C2-N4-C5-C6 -158° | 0.045 |

CC(C)(C)[C@@H]1C[C@@H]2CCCC[C@@]2([C@@H](O)c2ccccc2)C1

| conformer | shape | relative energy (eV) |
| --- | --- | --- |
| 1 | C1-C2-C5-C6 65°; C11-C12-C13-O14 -72°; C12-C13-O14-H44 175°; C12-C13-C15-C16 99°; C6 on C7 equatorial; C13 on C12 axial; C21 on C12 equatorial | 0.000 |
| 2 | C1-C2-C5-C6 -58°; C11-C12-C13-O14 53°; C12-C13-O14-H44 177°; C12-C13-C15-C16 90°; C6 on C7 equatorial; C13 on C12 axial; C21 on C12 equatorial | 0.028 |